Vibrations, computed (gas phase, harmonic):

**CC(=O)N[C@@H](C)C(C)(C)[C@@H](COc1ccn(CN)c1F)NC(C)=O, C16H27FN4O3**

Harmonic vibrations (cm^-1): 17, 28, 37, 42, 44, 60, 68, 74, 82, 88, 95, 104, 126, 142, 147, 182, 208, 222, 232, 244, 245, 254, 275, 284, 296, 307, 316, 326, 348, 367, 388, 412, 417, 442, 447, 470, 487, 494, 505, 534, 557, 584, 618, 621, 629, 636, 643, 660, 674, 718, 738, 755, 774, 827, 877, 902, 903, 918, 934, 956, 966, 982, 988, 1010, 1018, 1024, 1029, 1049, 1058, 1061, 1066, 1101, 1116, 1127, 1150, 1158, 1182, 1185, 1204, 1213, 1256, 1263, 1271, 1276, 1282, 1311, 1337, 1346, 1356, 1376, 1392, 1398, 1400, 1404, 1408, 1411, 1415, 1426, 1428, 1440, 1477, 1479, 1488, 1492, 1494, 1495, 1497, 1500, 1509, 1513, 1515, 1518, 1522, 1540, 1547, 1561, 1688, 1693, 1722, 1743, 3028, 3038, 3042, 3053, 3056, 3058, 3086, 3095, 3099, 3101, 3110, 3113, 3118, 3121, 3129, 3137, 3139, 3143, 3150, 3152, 3157, 3247, 3267, 3480, 3575, 3641, 3642
Zero-point energy: 1140 kJ/mol
Entropy at 298.15 K (vibrations below 60 cm^-1 counted as 60): 736.3 J/(mol K)
Rotational constants (GHz): 0.431, 0.147, 0.138

**CC(=O)N[C@@H](C)C(C)(C)[C@H](COc1ccn(CN)c1F)NC(C)=O, C16H27FN4O3**

Harmonic vibrations (cm^-1): 22, 36, 46, 48, 53, 59, 66, 67, 77, 85, 96, 105, 120, 133, 153, 177, 207, 218, 221, 240, 253, 269, 271, 275, 291, 303, 309, 328, 332, 361, 388, 411, 434, 447, 450, 461, 483, 494, 509, 536, 557, 585, 614, 618, 633, 637, 641, 659, 675, 719, 738, 754, 778, 830, 876, 899, 905, 916, 932, 953, 959, 983, 997, 1006, 1015, 1022, 1033, 1047, 1058, 1062, 1066, 1100, 1116, 1136, 1140, 1149, 1182, 1188, 1202, 1213, 1258, 1267, 1271, 1275, 1282, 1308, 1338, 1347, 1368, 1384, 1391, 1397, 1400, 1405, 1409, 1413, 1419, 1427, 1430, 1440, 1475, 1478, 1484, 1492, 1495, 1496, 1499, 1503, 1507, 1511, 1513, 1515, 1521, 1539, 1550, 1557, 1687, 1692, 1728, 1745, 3038, 3039, 3043, 3051, 3054, 3054, 3086, 3087, 3093, 3112, 3112, 3116, 3118, 3125, 3127, 3128, 3132, 3132, 3143, 3156, 3162, 3246, 3267, 3482, 3578, 3635, 3645
Zero-point energy: 1140 kJ/mol
Entropy at 298.15 K (vibrations below 60 cm^-1 counted as 60): 740.1 J/(mol K)
Rotational constants (GHz): 0.437, 0.138, 0.129

**CC(=O)N[C@@H](C)[C@@H](C)[C@@]1(S(N)(=O)=O)C[C@@H]1C(F)(F)[C@H](O)NOC=O, C12H21F2N3O6S**

Harmonic vibrations (cm^-1): 22, 25, 36, 45, 46, 62, 82, 95, 107, 120, 122, 144, 153, 170, 179, 184, 196, 218, 228, 232, 250, 266, 276, 286, 300, 321, 335, 351, 367, 371, 401, 408, 414, 417, 443, 462, 490, 504, 520, 545, 567, 573, 599, 612, 631, 643, 659, 687, 706, 775, 810, 839, 885, 889, 910, 922, 930, 931, 980, 985, 992, 1006, 1014, 1032, 1049, 1062, 1069, 1083, 1095, 1098, 1110, 1131, 1138, 1144, 1149, 1174, 1184, 1190, 1207, 1231, 1245, 1278, 1305, 1312, 1338, 1350, 1368, 1389, 1393, 1400, 1405, 1410, 1418, 1422, 1431, 1436, 1475, 1495, 1498, 1500, 1508, 1511, 1514, 1528, 1555, 1612, 1727, 1811, 3041, 3043, 3056, 3058, 3075, 3117, 3123, 3127, 3135, 3138, 3144, 3147, 3158, 3183, 3184, 3279, 3474, 3510, 3640, 3647, 3838
Zero-point energy: 937 kJ/mol
Entropy at 298.15 K (vibrations below 60 cm^-1 counted as 60): 715.3 J/(mol K)
Rotational constants (GHz): 0.374, 0.156, 0.144

**CC(=O)N[C@@H](C)[C@@H]1CCC[C@@H](N(/C=N/O)C(C)=O)C1, C13H23N3O3**

Harmonic vibrations (cm^-1): 30, 38, 53, 72, 78, 94, 100, 110, 122, 139, 163, 179, 186, 216, 229, 252, 264, 295, 308, 348, 362, 366, 390, 406, 424, 428, 465, 478, 480, 496, 529, 555, 612, 627, 641, 647, 743, 798, 819, 840, 868, 892, 906, 930, 955, 970, 978, 990, 991, 1015, 1030, 1056, 1062, 1063, 1071, 1083, 1115, 1117, 1142, 1162, 1182, 1190, 1219, 1254, 1269, 1286, 1294, 1307, 1316, 1326, 1342, 1351, 1370, 1376, 1388, 1392, 1399, 1409, 1410, 1412, 1417, 1456, 1476, 1480, 1483, 1490, 1495, 1497, 1499, 1502, 1504, 1509, 1520, 1556, 1690, 1724, 1737, 2999, 3029, 3033, 3036, 3049, 3050, 3051, 3059, 3069, 3080, 3085, 3099, 3101, 3118, 3122, 3134, 3138, 3143, 3150, 3153, 3166, 3634, 3847
Zero-point energy: 955 kJ/mol
Entropy at 298.15 K (vibrations below 60 cm^-1 counted as 60): 614.9 J/(mol K)
Rotational constants (GHz): 0.464, 0.330, 0.216